Reaction energies, computed (gas phase, 298.15 K, ±0.5 kcal/mol):

reaction: heat of reaction (kcal/mol), ΔG (kcal/mol)
C=C(C)CC(=O)S + chlorine (ClCl) -> C=C(C)C(Cl)C(=O)S + hydrogen chloride (Cl): -26.2, -25.5
C=C(C)CC(=O)S + methane (C) -> isobutene (C=C(C)C) + CC(=O)S: 1.6, -0.8